# Calculated conformers (gas phase, atoms numbered as in the SMILES, hydrogens last, machine-learned potential, ±0.4 kJ/mol)

## C[S@](=O)C/C(O)=C\CCO

conformer,shape,relative energy (kJ/mol)
1,C1-S2-C4-C5 157°; S2-C4-C5-O6 64°; C4-C5-O6-H16 -172°; C5-C7-C8-C9 85°; C7-C8-C9-O10 -73°; hydrogen bond O10-H···O3 1.80 Å,0.0
2,C1-S2-C4-C5 55°; S2-C4-C5-O6 49°; C4-C5-O6-H16 -17°; C5-C7-C8-C9 109°; C7-C8-C9-O10 -59°; hydrogen bond O6-H···O3 1.79 Å,0.5
3,C1-S2-C4-C5 173°; S2-C4-C5-O6 -63°; C4-C5-O6-H16 27°; C5-C7-C8-C9 -93°; C7-C8-C9-O10 63°; hydrogen bond O6-H···O3 1.90 Å,5.2
4,C1-S2-C4-C5 79°; S2-C4-C5-O6 -73°; C4-C5-O6-H16 176°; C5-C7-C8-C9 -90°; C7-C8-C9-O10 75°; hydrogen bond O10-H···O3 1.85 Å,5.4
5,C1-S2-C4-C5 -174°; S2-C4-C5-O6 89°; C4-C5-O6-H16 -170°; C5-C7-C8-C9 119°; C7-C8-C9-O10 -53°; hydrogen bond O10-H···O3 1.89 Å,5.5

## C[S@](=O)C/C(O)=C/N

conformer,shape,relative energy (kJ/mol)
1,C1-S2-C4-C5 57°; S2-C4-C5-O6 58°; C4-C5-O6-H14 -29°; C5-C7-N8-H16 15°; hydrogen bond O6-H···O3 1.84 Å,0.0
2,C1-S2-C4-C5 59°; S2-C4-C5-O6 59°; C4-C5-O6-H14 -31°; C5-C7-N8-H16 -18°; hydrogen bond O6-H···O3 1.84 Å,1.4
3,C1-S2-C4-C5 166°; S2-C4-C5-O6 -65°; C4-C5-O6-H14 35°; C5-C7-N8-H16 17°; hydrogen bond O6-H···O3 1.89 Å,6.3
4,C1-S2-C4-C5 52°; S2-C4-C5-O6 -96°; C4-C5-O6-H14 179°; C5-C7-N8-H16 -125°,17.1
5,C1-S2-C4-C5 -71°; S2-C4-C5-O6 -64°; C4-C5-O6-H14 26°; C5-C7-N8-H16 -144°,23.5

## C[S@](=O)C/C(O)=C/OC(F)(F)F

conformer,shape,relative energy (kJ/mol)
1,C1-S2-C4-C5 57°; S2-C4-C5-O6 53°; C4-C5-O6-H18 -22°; C5-C7-O8-C9 153°; C7-O8-C9-F10 -60°; hydrogen bond O6-H···O3 1.81 Å,0.0
2,C1-S2-C4-C5 51°; S2-C4-C5-O6 -101°; C4-C5-O6-H18 178°; C5-C7-O8-C9 -136°; C7-O8-C9-F10 -60°,6.0
3,C1-S2-C4-C5 168°; S2-C4-C5-O6 -61°; C4-C5-O6-H18 27°; C5-C7-O8-C9 -154°; C7-O8-C9-F10 -61°; hydrogen bond O6-H···O3 1.87 Å,6.4
4,C1-S2-C4-C5 -80°; S2-C4-C5-O6 75°; C4-C5-O6-H18 180°; C5-C7-O8-C9 -133°; C7-O8-C9-F10 -178°,9.9
5,C1-S2-C4-C5 -177°; S2-C4-C5-O6 86°; C4-C5-O6-H18 -174°; C5-C7-O8-C9 179°; C7-O8-C9-F10 -180°,10.9